Calculated conformers (isolated molecules, atoms numbered as in the SMILES, hydrogens last, machine-learned potential, ±0.1 kcal/mol):

Cc1ncnn1C(=O)O:

conformer,shape,relative energy (kcal/mol)
1,N5-N6-C7-O8 180°; N6-C7-O9-H14 0°; hydrogen bond O9-H···N5 1.97 Å,0.00
2,N5-N6-C7-O8 -179°; N6-C7-O9-H14 -180°,3.50
3,N5-N6-C7-O8 0°; N6-C7-O9-H14 -180°,5.75

C(=C/[C@@H]1CCC[C@@H]2CCCC[C@@H]2CC1)/c1ccn[nH]1:

conformer,shape,relative energy (kcal/mol)
1,C1-C2-C3-C4 -94°; C2-C1-C15-C16 22°; C6 on C7 axial; C13 on C12 equatorial,0.00
2,C1-C2-C3-C4 -94°; C2-C1-C15-C16 -161°; C6 on C7 axial; C13 on C12 equatorial,0.33
3,C1-C2-C3-C4 -94°; C2-C1-C15-C16 20°; C6 on C7 axial; C13 on C12 equatorial,0.64
4,C1-C2-C3-C4 -142°; C2-C1-C15-C16 162°; C6 on C7 axial; C13 on C12 equatorial,1.05
5,C1-C2-C3-C4 114°; C2-C1-C15-C16 104°; C6 on C7 axial; C13 on C12 equatorial,2.90

C(=C/[C@@H]1CCC[C@@H]2CCCC[C@H]2CC1)/c1ccn[nH]1:

conformer,shape,relative energy (kcal/mol)
1,C1-C2-C3-C4 -101°; C2-C1-C15-C16 23°; C6 on C7 equatorial; C13 on C12 equatorial,0.00
2,C1-C2-C3-C4 -139°; C2-C1-C15-C16 156°; C6 on C7 equatorial; C13 on C12 equatorial,0.16
3,C1-C2-C3-C4 34°; C2-C1-C15-C16 -138°; C6 on C7 equatorial; C13 on C12 equatorial,3.17
4,C1-C2-C3-C4 82°; C2-C1-C15-C16 129°; C6 on C7 equatorial; C13 on C12 equatorial,3.40